## Computed acidities of C=CCC(N)CCN (isolated molecules, 298.15 K, ±0.5 kcal/mol)

ion formed: atom; deprotonation enthalpy (kcal/mol)
C=CCC([NH-])CCN: N; 386.7
C=CCC(N)CC[NH-]: N; 389.2